**Calculated bonds broken and formed (gas phase, 298.15 K, bond dissociation enthalpies in kcal/mol, machine-learned potential, ±0.6 kcal/mol)**

NCc1nc2ccc(S)cc2[nH]1 + CCl -> C + NC(Cl)c1nc2ccc(S)cc2[nH]1; broken H-C in NCc1nc2ccc(S)cc2[nH]1 83.5, C-Cl in CCl 83.6; formed H-C in C 104.7, C-Cl in NC(Cl)c1nc2ccc(S)cc2[nH]1 69.9; ΔH 167.1 - 174.6 = -7.5 kcal/mol